## Vibrations of CC[C@@H]1CCC[C@@H](O)C1, C8H16O (computed, isolated molecules, harmonic)

Vibrational wavenumbers, cm⁻¹: 78, 121, 157, 205, 237, 270, 274, 336, 360, 422, 442, 487, 500, 690, 764, 800, 830, 870, 900, 906, 935, 990, 1009, 1038, 1060, 1062, 1088, 1124, 1133, 1153, 1178, 1217, 1257, 1274, 1290, 1302, 1321, 1349, 1366, 1382, 1386, 1396, 1404, 1409, 1418, 1440, 1476, 1484, 1493, 1494, 1503, 1508, 1516, 2996, 2997, 3010, 3010, 3019, 3036, 3037, 3044, 3047, 3056, 3078, 3087, 3095, 3109, 3119, 3840
Zero-point energy: 608 kJ/mol
Entropy at 298.15 K (vibrations below 60 cm^-1 counted as 60): 394.9 J/(mol K)
Rotational constants (GHz): 2.790, 1.059, 0.904